## Calculated conformers (isolated molecules, atoms numbered as in the SMILES, hydrogens last, ±0.4 kJ/mol)

### O=C(O)C/C=C\C(=O)CC1CC1

| conformer | shape | relative energy (kJ/mol) |
| --- | --- | --- |
| 1 | O1-C2-O3-H13 -179°; O1-C2-C4-C5 102°; C2-C4-C5-C6 93°; C5-C6-C7-O8 -26°; C6-C7-C9-C10 -175°; hydrogen bond O3-H···O8 1.76 Å | 0.0 |
| 2 | O1-C2-O3-H13 -179°; O1-C2-C4-C5 102°; C2-C4-C5-C6 93°; C5-C6-C7-O8 -26°; C6-C7-C9-C10 176°; hydrogen bond O3-H···O8 1.77 Å | 0.3 |
| 3 | O1-C2-O3-H13 0°; O1-C2-C4-C5 2°; C2-C4-C5-C6 177°; C5-C6-C7-O8 2°; C6-C7-C9-C10 -175° | 3.6 |
| 4 | O1-C2-O3-H13 -180°; O1-C2-C4-C5 104°; C2-C4-C5-C6 95°; C5-C6-C7-O8 -30°; C6-C7-C9-C10 32°; hydrogen bond O3-H···O8 1.76 Å | 3.8 |

### O=C(O)C/C=C\C(=O)CCl

| conformer | shape | relative energy (kJ/mol) |
| --- | --- | --- |
| 1 | O1-C2-O3-H11 0°; O1-C2-C4-C5 2°; C2-C4-C5-C6 179°; C5-C6-C7-O8 2°; C6-C7-C9-Cl10 54° | 0.0 |
| 2 | O1-C2-O3-H11 1°; O1-C2-C4-C5 -13°; C2-C4-C5-C6 -70°; C5-C6-C7-O8 1°; C6-C7-C9-Cl10 54° | 4.0 |
| 3 | O1-C2-O3-H11 -180°; O1-C2-C4-C5 102°; C2-C4-C5-C6 95°; C5-C6-C7-O8 -25°; C6-C7-C9-Cl10 28°; hydrogen bond O3-H···O8 1.79 Å | 4.2 |
| 4 | O1-C2-O3-H11 -1°; O1-C2-C4-C5 15°; C2-C4-C5-C6 67°; C5-C6-C7-O8 0°; C6-C7-C9-Cl10 53° | 6.0 |
| 5 | O1-C2-O3-H11 -1°; O1-C2-C4-C5 16°; C2-C4-C5-C6 69°; C5-C6-C7-O8 -3°; C6-C7-C9-Cl10 47° | 6.1 |

17
O=C(O)C/C=C\C(=O)CCl conformer 1, 0.0 kJ/mol
O 1.382 2.433 -2.029
C 1.816 1.380 -1.644
O 3.031 0.920 -1.998
C 1.121 0.411 -0.726
C -0.249 0.872 -0.353
C -1.116 0.215 0.432
C -0.820 -1.079 1.072
O 0.247 -1.652 0.970
C -1.905 -1.688 1.941
Cl -3.445 -1.815 1.056
H 3.416 1.587 -2.580
H 1.101 -0.570 -1.203
H 1.746 0.263 0.156
H -0.549 1.825 -0.769
H -2.090 0.644 0.617
H -1.601 -2.683 2.244
H -2.085 -1.063 2.814

17
O=C(O)C/C=C\C(=O)CCl conformer 2, 4.0 kJ/mol
O -0.682 -1.911 1.288
C -0.853 -0.826 1.773
O -0.619 -0.556 3.070
C -1.394 0.395 1.067
C -1.422 0.245 -0.422
C -0.349 0.200 -1.223
C 1.040 0.269 -0.734
O 1.339 0.354 0.441
C 2.143 0.181 -1.773
Cl 1.921 1.405 -3.049
H -0.290 -1.375 3.461
H -0.777 1.238 1.372
H -2.399 0.567 1.452
H -2.395 0.157 -0.886
H -0.489 0.097 -2.290
H 2.128 -0.794 -2.254
H 3.099 0.355 -1.293

17
O=C(O)C/C=C\C(=O)CCl conformer 3, 4.2 kJ/mol
O -3.325 0.431 -1.590
C -2.451 0.364 -0.772
O -2.235 1.338 0.117
C -1.492 -0.823 -0.673
C -0.166 -0.481 -1.280
C 0.930 -0.018 -0.654
C 0.996 0.245 0.788
O 0.015 0.503 1.472
C 2.320 0.144 1.526
Cl 3.758 0.471 0.539
H -1.482 1.095 0.686
H -1.948 -1.637 -1.229
H -1.383 -1.105 0.373
H -0.090 -0.639 -2.349
H 1.836 0.131 -1.221
H 2.411 -0.867 1.917
H 2.303 0.847 2.351

17
O=C(O)C/C=C\C(=O)CCl conformer 4, 6.0 kJ/mol
O -2.015 -1.122 0.497
C -1.626 -1.176 -0.637
O -1.662 -2.303 -1.374
C -1.086 -0.025 -1.455
C -0.740 1.173 -0.626
C 0.248 1.242 0.276
C 1.167 0.127 0.570
O 1.108 -0.957 0.021
C 2.274 0.385 1.576
Cl 1.622 1.020 3.106
H -2.027 -2.987 -0.799
H -0.219 -0.398 -1.996
H -1.850 0.227 -2.191
H -1.349 2.056 -0.765
H 0.397 2.159 0.829
H 2.789 -0.546 1.781
H 2.969 1.126 1.188

### O=C(O)C/C=C/C(=O)CO

| conformer | shape | relative energy (kJ/mol) |
| --- | --- | --- |
| 1 | O1-C2-O3-H11 -1°; O1-C2-C4-C5 -14°; C2-C4-C5-C6 -135°; C5-C6-C7-O8 178°; C6-C7-C9-O10 180°; hydrogen bond O10-H···O8 1.99 Å | 0.0 |
| 2 | O1-C2-O3-H11 0°; O1-C2-C4-C5 9°; C2-C4-C5-C6 130°; C5-C6-C7-O8 -4°; C6-C7-C9-O10 -179°; hydrogen bond O10-H···O8 2.02 Å | 1.9 |
| 3 | O1-C2-O3-H11 -1°; O1-C2-C4-C5 -16°; C2-C4-C5-C6 -2°; C5-C6-C7-O8 -2°; C6-C7-C9-O10 179°; hydrogen bond O10-H···O8 2.02 Å | 3.5 |

18
O=C(O)C/C=C/C(=O)CO conformer 1, 0.0 kJ/mol
O -1.628 -0.053 2.455
C -2.190 0.597 1.615
O -3.252 1.380 1.877
C -1.838 0.628 0.149
C -0.499 0.026 -0.116
C 0.414 0.584 -0.916
C 1.731 -0.017 -1.190
O 2.512 0.513 -1.958
C 2.137 -1.310 -0.507
O 3.418 -1.699 -0.909
H -3.436 1.287 2.821
H -2.618 0.058 -0.363
H -1.907 1.650 -0.218
H -0.293 -0.911 0.386
H 0.229 1.526 -1.416
H 2.102 -1.159 0.576
H 1.406 -2.085 -0.756
H 3.712 -1.017 -1.529

18
O=C(O)C/C=C/C(=O)CO conformer 2, 1.9 kJ/mol
O 1.229 -0.117 -3.039
C 0.483 -1.024 -2.790
O -0.080 -1.798 -3.738
C 0.062 -1.467 -1.412
C 0.500 -0.516 -0.352
C -0.315 -0.020 0.581
C 0.184 0.910 1.617
O 1.352 1.228 1.727
C -0.838 1.481 2.571
O -0.248 2.351 3.489
H 0.243 -1.467 -4.586
H -1.016 -1.620 -1.404
H 0.516 -2.449 -1.250
H 1.541 -0.216 -0.344
H -1.369 -0.274 0.600
H -1.606 1.994 1.982
H -1.330 0.646 3.083
H 0.693 2.358 3.265

18
O=C(O)C/C=C/C(=O)CO conformer 3, 3.5 kJ/mol
O -2.313 -0.467 1.158
C -1.633 -0.233 2.121
O -2.039 -0.506 3.378
C -0.274 0.412 2.148
C 0.494 0.493 0.869
C 0.154 0.026 -0.335
C 1.081 0.200 -1.475
O 2.144 0.789 -1.401
C 0.654 -0.399 -2.792
O 1.597 -0.163 -3.793
H -2.927 -0.880 3.302
H 0.324 -0.097 2.906
H -0.419 1.421 2.545
H 1.455 0.990 0.947
H -0.786 -0.475 -0.511
H 0.500 -1.474 -2.642
H -0.319 0.028 -3.061
H 2.306 0.336 -3.364

### O=CCC(=O)/C=C/CC(F)(F)F

| conformer | shape | relative energy (kJ/mol) |
| --- | --- | --- |
| 1 | O1-C2-C3-C4 109°; C2-C3-C4-O5 97°; C3-C4-C6-C7 5°; C6-C7-C8-C9 122°; C7-C8-C9-F10 -62° | 0.0 |
| 2 | O1-C2-C3-C4 113°; C2-C3-C4-O5 98°; C3-C4-C6-C7 5°; C6-C7-C8-C9 -120°; C7-C8-C9-F10 -58° | 1.6 |
| 3 | O1-C2-C3-C4 129°; C2-C3-C4-O5 3°; C3-C4-C6-C7 3°; C6-C7-C8-C9 123°; C7-C8-C9-F10 -63° | 3.4 |
| 4 | O1-C2-C3-C4 -5°; C2-C3-C4-O5 -117°; C3-C4-C6-C7 172°; C6-C7-C8-C9 119°; C7-C8-C9-F10 57° | 5.0 |
| 5 | O1-C2-C3-C4 130°; C2-C3-C4-O5 2°; C3-C4-C6-C7 -176°; C6-C7-C8-C9 -117°; C7-C8-C9-F10 -178° | 5.2 |

19
O=CCC(=O)/C=C/CC(F)(F)F conformer 1, 0.0 kJ/mol
O -0.117 -1.248 2.724
C -0.951 -1.798 2.048
C -1.860 -1.071 1.084
C -1.444 -1.400 -0.344
O -2.013 -2.275 -0.964
C -0.309 -0.672 -0.946
C 0.459 0.201 -0.287
C 1.636 0.880 -0.909
C 1.506 2.383 -0.870
F 0.439 2.807 -1.555
F 1.379 2.835 0.383
F 2.581 2.970 -1.401
H -1.080 -2.892 2.085
H -1.812 -0.004 1.288
H -2.876 -1.441 1.204
H -0.110 -0.929 -1.979
H 0.263 0.431 0.754
H 1.759 0.587 -1.949
H 2.549 0.635 -0.367

19
O=CCC(=O)/C=C/CC(F)(F)F conformer 2, 1.6 kJ/mol
O 2.496 -0.489 -1.163
C 1.692 -0.308 -2.043
C 0.406 -1.091 -2.174
C -0.784 -0.175 -1.926
O -1.392 0.312 -2.857
C -1.159 0.153 -0.536
C -0.464 -0.221 0.543
C -0.861 0.158 1.933
C 0.211 0.955 2.636
F 1.363 0.280 2.700
F -0.156 1.244 3.888
F 0.458 2.111 2.014
H 1.852 0.469 -2.809
H 0.431 -1.927 -1.479
H 0.313 -1.448 -3.199
H -2.045 0.770 -0.446
H 0.438 -0.812 0.441
H -1.771 0.755 1.936
H -1.029 -0.733 2.540

19
O=CCC(=O)/C=C/CC(F)(F)F conformer 3, 3.4 kJ/mol
O -0.852 2.761 -3.488
C -1.214 2.529 -2.362
C -0.705 1.354 -1.567
C -0.212 1.777 -0.196
O -0.304 2.931 0.173
C 0.379 0.760 0.700
C 0.564 -0.520 0.368
C 1.173 -1.528 1.288
C 0.254 -2.701 1.526
F -0.880 -2.331 2.125
F -0.081 -3.303 0.377
F 0.838 -3.618 2.301
H -1.955 3.167 -1.858
H -1.524 0.641 -1.434
H 0.082 0.853 -2.131
H 0.667 1.136 1.674
H 0.274 -0.879 -0.612
H 1.407 -1.091 2.256
H 2.090 -1.936 0.861

19
O=CCC(=O)/C=C/CC(F)(F)F conformer 4, 5.0 kJ/mol
O 0.049 2.501 2.175
C -0.610 3.081 1.348
C -0.666 2.710 -0.111
C 0.280 1.591 -0.495
O 1.177 1.788 -1.286
C 0.032 0.261 0.117
C 0.716 -0.811 -0.286
C 0.531 -2.175 0.293
C 0.074 -3.176 -0.738
F 0.926 -3.256 -1.766
F -0.026 -4.399 -0.207
F -1.125 -2.861 -1.240
H -1.230 3.949 1.631
H -0.437 3.592 -0.710
H -1.698 2.423 -0.336
H -0.715 0.191 0.897
H 1.454 -0.687 -1.070
H -0.206 -2.172 1.093
H 1.473 -2.551 0.692

### O=CCC(=O)/C=C\CC(F)(F)F

| conformer | shape | relative energy (kJ/mol) |
| --- | --- | --- |
| 1 | O1-C2-C3-C4 131°; C2-C3-C4-O5 -4°; C3-C4-C6-C7 173°; C6-C7-C8-C9 -172°; C7-C8-C9-F10 -60° | 0.0 |
| 2 | O1-C2-C3-C4 5°; C2-C3-C4-O5 112°; C3-C4-C6-C7 -170°; C6-C7-C8-C9 166°; C7-C8-C9-F10 60° | 0.2 |
| 3 | O1-C2-C3-C4 137°; C2-C3-C4-O5 15°; C3-C4-C6-C7 174°; C6-C7-C8-C9 -170°; C7-C8-C9-F10 -60° | 0.5 |

19
O=CCC(=O)/C=C\CC(F)(F)F conformer 1, 0.0 kJ/mol
O 1.219 -0.487 4.433
C 1.316 -0.884 3.299
C 0.124 -1.122 2.408
C 0.287 -0.478 1.047
O 1.259 0.208 0.787
C -0.800 -0.722 0.077
C -0.884 -0.125 -1.120
C 0.092 0.869 -1.673
C -0.415 1.482 -2.949
F -0.616 0.558 -3.900
F -1.584 2.112 -2.767
F 0.449 2.374 -3.436
H 2.298 -1.111 2.857
H -0.779 -0.747 2.891
H -0.007 -2.200 2.269
H -1.575 -1.417 0.371
H -1.727 -0.378 -1.749
H 1.052 0.400 -1.884
H 0.291 1.669 -0.963

19
O=CCC(=O)/C=C\CC(F)(F)F conformer 2, 0.2 kJ/mol
O -1.842 2.466 -1.545
C -2.114 1.562 -2.294
C -1.720 0.123 -2.066
C -1.042 -0.105 -0.731
O -1.594 -0.758 0.134
C 0.298 0.490 -0.556
C 1.105 0.223 0.479
C 0.796 -0.698 1.619
C 2.030 -1.023 2.412
F 2.591 0.076 2.939
F 1.756 -1.852 3.422
F 2.967 -1.612 1.655
H -2.687 1.747 -3.219
H -1.058 -0.169 -2.888
H -2.612 -0.500 -2.126
H 0.633 1.180 -1.318
H 2.067 0.721 0.508
H 0.352 -1.629 1.275
H 0.073 -0.244 2.298

19
O=CCC(=O)/C=C\CC(F)(F)F conformer 3, 0.5 kJ/mol
O 0.807 2.431 3.850
C 0.926 2.327 2.654
C 1.407 1.060 1.995
C 0.609 0.692 0.760
O -0.129 1.494 0.218
C 0.795 -0.686 0.258
C 0.089 -1.218 -0.748
C -0.984 -0.524 -1.530
C -1.732 -1.485 -2.412
F -0.922 -2.086 -3.295
F -2.319 -2.457 -1.701
F -2.687 -0.864 -3.106
H 0.694 3.164 1.981
H 1.415 0.248 2.720
H 2.443 1.214 1.672
H 1.540 -1.293 0.754
H 0.309 -2.241 -1.029
H -0.561 0.253 -2.166
H -1.699 -0.030 -0.876

### O=CCC(=O)/C=C\CCl

| conformer | shape | relative energy (kJ/mol) |
| --- | --- | --- |
| 1 | O1-C2-C3-C4 96°; C2-C3-C4-O5 103°; C3-C4-C6-C7 -163°; C6-C7-C8-Cl9 143° | 0.0 |
| 2 | O1-C2-C3-C4 -127°; C2-C3-C4-O5 -68°; C3-C4-C6-C7 166°; C6-C7-C8-Cl9 -148° | 0.1 |
| 3 | O1-C2-C3-C4 127°; C2-C3-C4-O5 -2°; C3-C4-C6-C7 -170°; C6-C7-C8-Cl9 159° | 0.7 |
| 4 | O1-C2-C3-C4 128°; C2-C3-C4-O5 -1°; C3-C4-C6-C7 164°; C6-C7-C8-Cl9 -150° | 0.7 |
| 5 | O1-C2-C3-C4 2°; C2-C3-C4-O5 115°; C3-C4-C6-C7 180°; C6-C7-C8-Cl9 -177° | 1.3 |

16
O=CCC(=O)/C=C\CCl conformer 1, 0.0 kJ/mol
O 0.059 1.211 3.103
C 1.014 0.864 2.455
C 1.065 -0.434 1.681
C 0.674 -0.147 0.236
O 1.515 -0.085 -0.638
C -0.768 0.084 0.006
C -1.361 0.037 -1.195
C -0.694 -0.243 -2.499
Cl -1.783 -1.215 -3.534
H 1.902 1.510 2.362
H 0.359 -1.130 2.131
H 2.075 -0.836 1.680
H -1.370 0.277 0.884
H -2.428 0.211 -1.248
H -0.496 0.682 -3.036
H 0.236 -0.785 -2.387

16
O=CCC(=O)/C=C\CCl conformer 2, 0.1 kJ/mol
O 0.058 3.801 0.081
C 0.353 2.829 -0.566
C -0.610 1.699 -0.863
C 0.030 0.390 -0.439
O 0.996 -0.035 -1.047
C -0.536 -0.282 0.747
C -0.277 -1.552 1.090
C 0.609 -2.500 0.356
Cl -0.012 -4.168 0.531
H 1.366 2.695 -0.980
H -1.559 1.895 -0.374
H -0.742 1.654 -1.945
H -1.219 0.294 1.356
H -0.748 -1.950 1.980
H 0.676 -2.276 -0.702
H 1.614 -2.493 0.773

16
O=CCC(=O)/C=C\CCl conformer 3, 0.7 kJ/mol
O -3.725 -0.697 1.278
C -2.584 -1.041 1.096
C -1.822 -0.722 -0.164
C -0.497 -0.049 0.125
O -0.156 0.209 1.265
C 0.338 0.276 -1.049
C 1.613 0.683 -0.969
C 2.394 0.870 0.291
Cl 4.145 0.825 -0.060
H -2.038 -1.624 1.853
H -2.430 -0.087 -0.810
H -1.627 -1.650 -0.712
H -0.116 0.164 -2.025
H 2.143 0.902 -1.887
H 2.183 1.836 0.743
H 2.181 0.103 1.026

16
O=CCC(=O)/C=C\CCl conformer 4, 0.7 kJ/mol
O -1.643 3.552 0.334
C -1.813 2.358 0.356
C -1.181 1.421 -0.641
C -0.456 0.276 0.034
O -0.400 0.192 1.246
C 0.175 -0.711 -0.868
C 1.103 -1.598 -0.483
C 1.657 -1.750 0.894
Cl 3.339 -2.348 0.808
H -2.460 1.889 1.112
H -0.497 1.974 -1.286
H -1.964 1.001 -1.282
H -0.121 -0.683 -1.909
H 1.509 -2.273 -1.226
H 1.090 -2.483 1.464
H 1.661 -0.818 1.445